Enthalpies of isomers (computed, isolated molecules, 298.15 K, ±0.012 eV)

C12H22FNS2Si:

isomer: ΔH relative to the lowest isomer listed (eV)
CN(C)C[Si](C)(C)[C@@H]1C[C@H](SCC#CF)CS1: 0.000
CN(C)C[Si](C)(C)[C@@H]1C[C@@H](SCC#CF)CS1: 0.020

C14H21NO2S:

CO[C@@H]1C[C@]2(/N=C/[C@@]34CCC[C@@H]3S4)COCC[C@H]12: 0.000
CO[C@@H]1C[C@@]2(/N=C/[C@@]34CCC[C@@H]3S4)COCC[C@H]12: 0.610